Bond lengths and angles, computed (gas phase, atoms numbered as in the SMILES, hydrogens last)

C#CC(=O)C(=O)COC

{"bond": "C1#C2", "length_angstrom": 1.206}
{"bond": "C2-C3", "length_angstrom": 1.446}
{"bond": "C3=O4", "length_angstrom": 1.212}
{"bond": "C3-C5", "length_angstrom": 1.535}
{"bond": "C5=O6", "length_angstrom": 1.204}
{"bond": "C5-C7", "length_angstrom": 1.516}
{"bond": "C7-O8", "length_angstrom": 1.391}
{"bond": "O8-C9", "length_angstrom": 1.416}
{"bond": "C1-H10", "length_angstrom": 1.062}
{"bond": "C7-H11", "length_angstrom": 1.097}
{"bond": "C7-H12", "length_angstrom": 1.091}
{"bond": "C9-H13", "length_angstrom": 1.085}
{"bond": "C9-H14", "length_angstrom": 1.090}
{"bond": "C9-H15", "length_angstrom": 1.094}

{"angle": "C1-C2-C3", "value_degrees": 179.8}
{"angle": "C2-C3-O4", "value_degrees": 123.4}
{"angle": "C2-C3-C5", "value_degrees": 116.3}
{"angle": "O4-C3-C5", "value_degrees": 120.3}
{"angle": "C3-C5-O6", "value_degrees": 120.4}
{"angle": "C3-C5-C7", "value_degrees": 114.9}
{"angle": "O6-C5-C7", "value_degrees": 124.7}
{"angle": "C5-C7-O8", "value_degrees": 113.1}
{"angle": "C7-O8-C9", "value_degrees": 112.8}

CP(C)CSCS

{"bond": "C1-P2", "length_angstrom": 1.834}
{"bond": "P2-C3", "length_angstrom": 1.837}
{"bond": "P2-C4", "length_angstrom": 1.847}
{"bond": "C4-S5", "length_angstrom": 1.805}
{"bond": "S5-C6", "length_angstrom": 1.800}
{"bond": "C6-S7", "length_angstrom": 1.811}
{"bond": "C1-H8", "length_angstrom": 1.089}
{"bond": "C1-H9", "length_angstrom": 1.092}
{"bond": "C1-H10", "length_angstrom": 1.089}
{"bond": "C3-H11", "length_angstrom": 1.089}
{"bond": "C3-H12", "length_angstrom": 1.089}
{"bond": "C3-H13", "length_angstrom": 1.091}
{"bond": "C4-H14", "length_angstrom": 1.091}
{"bond": "C4-H15", "length_angstrom": 1.092}
{"bond": "C6-H16", "length_angstrom": 1.087}
{"bond": "C6-H17", "length_angstrom": 1.089}
{"bond": "S7-H18", "length_angstrom": 1.338}

{"angle": "C1-P2-C3", "value_degrees": 99.7}
{"angle": "C1-P2-C4", "value_degrees": 98.7}
{"angle": "C3-P2-C4", "value_degrees": 98.1}
{"angle": "P2-C4-S5", "value_degrees": 112.4}
{"angle": "C4-S5-C6", "value_degrees": 99.5}
{"angle": "S5-C6-S7", "value_degrees": 115.8}

CCO[C@@H](Oc1nccc(Cl)n1)c1c(F)ccc(F)c1O

{"bond": "C1-C2", "length_angstrom": 1.507}
{"bond": "C2-O3", "length_angstrom": 1.431}
{"bond": "O3-C4", "length_angstrom": 1.391}
{"bond": "C4-O5", "length_angstrom": 1.438}
{"bond": "O5-C6", "length_angstrom": 1.341}
{"bond": "C6:N7", "length_angstrom": 1.325}
{"bond": "N7:C8", "length_angstrom": 1.338}
{"bond": "C8:C9", "length_angstrom": 1.380}
{"bond": "C9:C10", "length_angstrom": 1.393}
{"bond": "C10-Cl11", "length_angstrom": 1.723}
{"bond": "C10:N12", "length_angstrom": 1.313}
{"bond": "C4-C13", "length_angstrom": 1.501}
{"bond": "C13:C14", "length_angstrom": 1.392}
{"bond": "C14-F15", "length_angstrom": 1.348}
{"bond": "C14:C16", "length_angstrom": 1.375}
{"bond": "C16:C17", "length_angstrom": 1.394}
{"bond": "C17:C18", "length_angstrom": 1.376}
{"bond": "C18-F19", "length_angstrom": 1.338}
{"bond": "C18:C20", "length_angstrom": 1.398}
{"bond": "C20-O21", "length_angstrom": 1.344}
{"bond": "N12:C6", "length_angstrom": 1.337}
{"bond": "C20:C13", "length_angstrom": 1.400}
{"bond": "C1-H22", "length_angstrom": 1.089}
{"bond": "C1-H23", "length_angstrom": 1.088}
{"bond": "C1-H24", "length_angstrom": 1.088}
{"bond": "C2-H25", "length_angstrom": 1.092}
{"bond": "C2-H26", "length_angstrom": 1.091}
{"bond": "C4-H27", "length_angstrom": 1.087}
{"bond": "C8-H28", "length_angstrom": 1.082}
{"bond": "C9-H29", "length_angstrom": 1.077}
{"bond": "C16-H30", "length_angstrom": 1.078}
{"bond": "C17-H31", "length_angstrom": 1.079}
{"bond": "O21-H32", "length_angstrom": 0.969}

{"angle": "C1-C2-O3", "value_degrees": 107.6}
{"angle": "C2-O3-C4", "value_degrees": 114.5}
{"angle": "O3-C4-O5", "value_degrees": 109.4}
{"angle": "O3-C4-C13", "value_degrees": 109.6}
{"angle": "O5-C4-C13", "value_degrees": 107.2}
{"angle": "C4-O5-C6", "value_degrees": 119.5}
{"angle": "O5-C6-N7", "value_degrees": 120.1}
{"angle": "O5-C6-N12", "value_degrees": 112.6}
{"angle": "N7-C6-N12", "value_degrees": 127.3}
{"angle": "C6-N7-C8", "value_degrees": 115.5}
{"angle": "N7-C8-C9", "value_degrees": 123.0}
{"angle": "C8-C9-C10", "value_degrees": 115.0}
{"angle": "C9-C10-Cl11", "value_degrees": 119.2}
{"angle": "C9-C10-N12", "value_degrees": 124.0}